## Bond dissociation enthalpy by substituent, calculated (isolated molecules, 298.15 K, ±2 kJ/mol)

| substituent | molecule | product | bond dissociation enthalpy (kJ/mol) |
| --- | --- | --- | --- |
| dimethylamino | 2-dimethylaminopyridine, CN(C)c1ccccn1 | CN(C)c1[c]cccn1 + [H] | 464.8 |
| vinyl | 2-vinylpyridine, C=Cc1ccccn1 | C=Cc1[c]cccn1 + [H] | 471.5 |
| bromo | 2-bromopyridine, Brc1ccccn1 | Brc1[c]cccn1 + [H] | 478.2 |
| chloro | 2-chloropyridine, Clc1ccccn1 | Clc1[c]cccn1 + [H] | 479.0 |
| hydroxy | 2-hydroxypyridine, Oc1ccccn1 | Oc1[c]cccn1 + [H] | 480.2 |
| fluoro | 2-fluoropyridine, Fc1ccccn1 | Fc1[c]cccn1 + [H] | 481.1 |
| carbamoyl | 2-carbamoylpyridine, NC(=O)c1ccccn1 | NC(=O)c1[c]cccn1 + [H] | 483.5 |
| carboxy | 2-carboxypyridine, O=C(O)c1ccccn1 | O=C(O)c1[c]cccn1 + [H] | 484.7 |

| substituent | molecule | product | bond dissociation enthalpy (kJ/mol) |
| --- | --- | --- | --- |
| acetamido | CC(=O)Nc1cc(-c2ccccc2)[nH]n1 | CC(=O)NC1=N[N]C(c2ccccc2)=C1 + [H] | 391.7 |
| cyclopropyl | c1ccc(-c2cc(C3CC3)n[nH]2)cc1 | C1=C(c2ccccc2)[N]N=C1C1CC1 + [H] | 402.5 |
| bromo | Brc1cc(-c2ccccc2)[nH]n1 | BrC1=N[N]C(c2ccccc2)=C1 + [H] | 412.8 |
| fluoro | Fc1cc(-c2ccccc2)[nH]n1 | FC1=N[N]C(c2ccccc2)=C1 + [H] | 413.8 |
| benzyl | c1ccc(Cc2cc(-c3ccccc3)[nH]n2)cc1 | C1=C(c2ccccc2)[N]N=C1Cc1ccccc1 + [H] | 414.7 |
| cyano | N#Cc1cc(-c2ccccc2)[nH]n1 | N#CC1=N[N]C(c2ccccc2)=C1 + [H] | 421.2 |
| methoxycarbonyl | COC(=O)c1cc(-c2ccccc2)[nH]n1 | COC(=O)C1=N[N]C(c2ccccc2)=C1 + [H] | 423.7 |
| formyl | O=Cc1cc(-c2ccccc2)[nH]n1 | O=CC1=N[N]C(c2ccccc2)=C1 + [H] | 425.8 |